Computed reaction energies (gas phase, 298.15 K, ±2 to 5 kJ/mol):

reaction	type	reaction enthalpy (kJ/mol)	Gibbs energy of reaction (kJ/mol)
O=C(NC12CCCC1COCS2)n1ccc(F)c1 + chlorine (ClCl) -> O=C(NC12CCCC1C(Cl)OCS2)n1ccc(F)c1 + hydrogen chloride (Cl)	chlorination of a saturated carbon	-133	-129
O=C(NC12CCCC1COCS2)n1ccc(F)c1 + hydrogen peroxide (OO) -> O=C(NC12CCCC1COCS2=O)n1ccc(F)c1 + water (O)	oxidation of the sulfur atom with hydrogen peroxide	-218	-212
O=C(NC12CCCC1COCS2)n1ccc(F)c1 + chlorine (ClCl) -> O=C(NC12CCCC1COCS2)n1ccc(F)c1Cl + hydrogen chloride (Cl)	chlorination of the aromatic ring	-82	-80
O=C(NC12CCCC1COCS2)n1ccc(F)c1 + chlorine (ClCl) -> O=C(NC12CCCC1COCS2)n1cc(F)c(Cl)c1 + hydrogen chloride (Cl)	chlorination of the aromatic ring	-104	-101
CC(C)(C)c1ncccc1C(=O)O + chlorine (ClCl) -> CC(C)(C)c1ncc(Cl)cc1C(=O)O + hydrogen chloride (Cl)	chlorination of the aromatic ring	-117	-115
CC(C)(C)c1ncccc1C(=O)O + chlorine (ClCl) -> CC(C)(CCl)c1ncccc1C(=O)O + hydrogen chloride (Cl)	chlorination of a saturated carbon	-122	-119
CC(C)(C)c1ncccc1C(=O)O + nitric acid (O[N+](=O)[O-]) -> CC(C)(C)c1nccc([N+](=O)[O-])c1C(=O)O + water (O)	nitration of the aromatic ring with nitric acid	-103	-94
CC(C)(C)c1ncccc1C(=O)O + methanol (CO) -> COC(=O)c1cccnc1C(C)(C)C + water (O)	esterification with methanol	-23	-17
O=C(NC1CCc2cscc2C1)NC1(F)CNSC1 + nitric acid (O[N+](=O)[O-]) -> O=C(NC1CCc2csc([N+](=O)[O-])c2C1)NC1(F)CNSC1 + water (O)	nitration of the aromatic ring with nitric acid	-99	-94
O=C(NC1CCc2cscc2C1)NC1(F)CNSC1 + water (O) -> NC1(F)CNSC1 + O=C(O)NC1CCc2cscc2C1	hydrolysis of the C(=O)-N bond	-2	-13
O=C(NC1CCc2cscc2C1)NC1(F)CNSC1 + chlorine (ClCl) -> O=C(NC1CCc2csc(Cl)c2C1)NC1(F)CNSC1 + hydrogen chloride (Cl)	chlorination of the aromatic ring	-103	-101
O=C(NC1CCc2cscc2C1)NC1(F)CNSC1 + water (O) -> NC1CCc2cscc2C1 + O=C(O)NC1(F)CNSC1	hydrolysis of the C(=O)-N bond	23	11
CC(=O)NC1CCC(=O)C(CO)C1 + water (O) -> acetic acid (CC(=O)O) + NC1CCC(=O)C(CO)C1	hydrolysis of the C(=O)-N bond	23	18
CC(=O)NC1CCC(=O)C(CO)C1 + water (O) -> CC(=O)NC1CCC(O)(O)C(CO)C1	hydration of the carbonyl group	-30	20
CC(=O)NC1CCC(=O)C(CO)C1 + chlorine (ClCl) -> CC(=O)NC1CC(CO)C(=O)CC1Cl + hydrogen chloride (Cl)	chlorination of a saturated carbon	-130	-126
CC(=O)NC1CCC(=O)C(CO)C1 + chlorine (ClCl) -> CC(=O)NC1CCC(=O)C(Cl)(CO)C1 + hydrogen chloride (Cl)	chlorination of a saturated carbon	-119	-115
C=CC(F)SC=Cc1ccc(Cl)cc1 + hydrogen peroxide (OO) -> C=CC(F)S(=O)C=Cc1ccc(Cl)cc1 + water (O)	oxidation of the sulfur atom with hydrogen peroxide	-200	-195
C=CC(F)SC=Cc1ccc(Cl)cc1 + chlorine (ClCl) -> C=CC(F)(Cl)SC=Cc1ccc(Cl)cc1 + hydrogen chloride (Cl)	chlorination of a saturated carbon	-118	-115
C=CC(F)SC=Cc1ccc(Cl)cc1 + water (O) -> OCCC(F)SC=Cc1ccc(Cl)cc1	addition of water to the C=C bond	-43	4
C=CC(F)SC=Cc1ccc(Cl)cc1 + hydrogen ([H][H]) -> C=CC(F)SCCc1ccc(Cl)cc1	hydrogenation of the C=C bond	-112	-75
FCC1OCOO1 + chlorine (ClCl) -> FCC1OOC(Cl)O1 + hydrogen chloride (Cl)	chlorination of a saturated carbon	-130	-129
FCC1OCOO1 + chlorine (ClCl) -> FC(Cl)C1OCOO1 + hydrogen chloride (Cl)	chlorination of a saturated carbon	-120	-118
FCC1OCOO1 + methane (C) -> CC1OCOO1 + fluoromethane (CF)	exchange of groups with methane	10	5
NC(=O)CNC(=O)NCCO + chlorine (ClCl) -> NC(=O)CNC(=O)NCC(O)Cl + hydrogen chloride (Cl)	chlorination of a saturated carbon	-153	-147
NC(=O)CNC(=O)NCCO + water (O) -> NC(=O)CNC(=O)O + ethanolamine (NCCO)	hydrolysis of the C(=O)-N bond	16	9
NC(=O)CNC(=O)NCCO + water (O) -> ammonia (N) + O=C(O)CNC(=O)NCCO	hydrolysis of the C(=O)-N bond	10	9
NC(=O)CNC(=O)NCCO + chlorine (ClCl) -> NC(=O)C(Cl)NC(=O)NCCO + hydrogen chloride (Cl)	chlorination of a saturated carbon	-124	-123
CCc1ccc(C(F)(F)F)s1 + methane (C) -> CCc1ccc(C)s1 + fluoroform (FC(F)F)	exchange of groups with methane	16	7
CCc1ccc(C(F)(F)F)s1 + chlorine (ClCl) -> CCc1sc(C(F)(F)F)cc1Cl + hydrogen chloride (Cl)	chlorination of the aromatic ring	-117	-115
CCc1ccc(C(F)(F)F)s1 + chlorine (ClCl) -> CCc1cc(Cl)c(C(F)(F)F)s1 + hydrogen chloride (Cl)	chlorination of the aromatic ring	-108	-106
CCc1ccc(C(F)(F)F)s1 + chlorine (ClCl) -> FC(F)(F)c1ccc(CCCl)s1 + hydrogen chloride (Cl)	chlorination of a saturated carbon	-117	-115
Cc1nnsc1C=NO + chlorine (ClCl) -> ON=Cc1snnc1CCl + hydrogen chloride (Cl)	chlorination of a saturated carbon	-106	-102
Cc1nnsc1C=NO + methane (C) -> C=NO + Cc1nnsc1C	exchange of groups with methane	33	21
Cc1nnsc1C=NO + hydrogen ([H][H]) -> Cc1nnsc1CNO	hydrogenation of the C=N bond	-49	-15
COC(=O)C(C)CCC(F)(F)F + chlorine (ClCl) -> COC(=O)C(C)C(Cl)CC(F)(F)F + hydrogen chloride (Cl)	chlorination of a saturated carbon	-112	-106
COC(=O)C(C)CCC(F)(F)F + water (O) -> CC(CCC(F)(F)F)C(=O)O + methanol (CO)	hydrolysis of the C(=O)-O bond	21	16
COC(=O)C(C)CCC(F)(F)F + methane (C) -> CC(F)(F)F + CCC(C)C(=O)OC	exchange of groups with methane	8	1
COC(=O)C(C)CCC(F)(F)F + methane (C) -> CCC(F)(F)F + COC(=O)C(C)C	exchange of groups with methane	10	-1
NC(=O)CC(=O)C=C(O)C1CO1 + hydrogen ([H][H]) -> NC(=O)CC(=O)CC(O)C1CO1	hydrogenation of the C=C bond	-60	-25
NC(=O)CC(=O)C=C(O)C1CO1 + 1,3-butadiene (C=CC=C) -> NC(=O)CC(=O)C1CC=CCC1(O)C1CO1	Diels-Alder reaction with 1,3-butadiene	-113	-52
NC(=O)CC(=O)C=C(O)C1CO1 + chlorine (ClCl) -> NC(=O)C(Cl)C(=O)C=C(O)C1CO1 + hydrogen chloride (Cl)	chlorination of a saturated carbon	-98	-97
NC(=O)CC(=O)C=C(O)C1CO1 + hydrogen bromide (Br) -> NC(=O)CC(=O)CC(O)(Br)C1CO1	addition of hydrogen bromide to the C=C bond	-20	24